# Car of single atoms of C, C26, computed

Start (Å):
C (-5.46, 0.08, 0.13); C (-3.81, 0.08, -0.11); C (-2.23, -0.05, -0.05); C (-0.76, -0.08, 0.10); C (0.92, 0.03, -0.12); C (2.48, -0.04, 0.11); C (4.15, 0.10, 0.10); C (5.32, 0.29, 0.13); C (5.32, 1.83, 0.05); C (4.07, 2.06, -0.11); C (2.64, 2.23, -0.05); C (1.97, 3.79, -0.03); C (0.64, 4.39, -0.02); C (-0.86, 4.23, -0.02); C (-2.26, 3.94, -0.08); C (-3.06, 2.52, -0.08); C (-4.25, 2.18, -0.01); C (-5.43, 1.47, 0.04); C (-1.68, -1.60, -0.09); C (-4.73, -1.65, 0.00); C (-3.97, -2.91, 0.00); C (-2.42, -2.89, 0.00); C (4.76, -1.67, 0.08); C (1.79, -1.75, 0.01); C (2.50, -2.94, -0.04); C (3.90, -2.84, -0.08)

Relaxed: C26
Energy released: 787 kcal/mol, ±2%